**Reaction energies, calculated (isolated molecules, 298.15 K, ±0.8 kcal/mol)**

| reaction | ΔH (kcal/mol) |
| --- | --- |
| CN1CCC(Cc2ccccc2)C1 + O[N+](=O)[O-] (nitric acid) = CN1CCC(Cc2ccccc2[N+](=O)[O-])C1 + O (water) | -28.4 |
| CN1CCC(Cc2ccccc2)C1 + ClCl (chlorine) = CN1CC(Cl)C(Cc2ccccc2)C1 + Cl (hydrogen chloride) | -30.6 |
| C[Si](C)(C)CC(=O)ON=CCC#N + C (methane) = CC[Si](C)(C)C + N#CCC=NOC=O | 13.0 |
| C[Si](C)(C)CC(=O)ON=CCC#N + C (methane) = C=NOC(=O)C[Si](C)(C)C + CCC#N | 4.0 |
| CC(=O)OCC=CCOC(C)=O + ClCl (chlorine) = CC(=O)OCC=CC(Cl)OC(C)=O + Cl (hydrogen chloride) | -28.9 |
| CC(=O)OCC=CCOC(C)=O + C (methane) = CC=CCOC(C)=O + COC(C)=O (methyl acetate) | 3.5 |
| O=[N+]([O-])OCCCCBr + C (methane) = CBr (bromomethane) + CCCCO[N+](=O)[O-] | 4.2 |
| O=[N+]([O-])OCCCCBr + O (water) = OCCCCBr + O[N+](=O)[O-] (nitric acid) | 6.0 |
| NC(=O)c1cnc(CO)nc1 + ClCl (chlorine) = NC(=O)c1cnc(CO)nc1Cl + Cl (hydrogen chloride) | -29.1 |
| NC(=O)c1cnc(CO)nc1 + O[N+](=O)[O-] (nitric acid) = NC(=O)c1cnc(CO)nc1[N+](=O)[O-] + O (water) | -23.5 |
| C=CC(OCC=CC(=O)O)c1ccccc1 + O[N+](=O)[O-] (nitric acid) = C=CC(OCC=CC(=O)O)c1cccc([N+](=O)[O-])c1 + O (water) | -30.1 |
| C=CC(OCC=CC(=O)O)c1ccccc1 + C=CC=C (1,3-butadiene) = O=C(O)C=CCOC(c1ccccc1)C1CC=CCC1 | -40.6 |